Reaction thermochemistry (computed, isolated molecules, 298.15 K, ±0.8 kcal/mol):

reaction: heat of reaction (kcal/mol)
CS(=O)(=O)c1cc(C#N)no1 + ClCl (chlorine) → CS(=O)(=O)c1onc(C#N)c1Cl + Cl (hydrogen chloride): -21.0
Cc1ccc(C(C#N)CCF)cc1 + ClCl (chlorine) → Cc1ccc(C(C#N)C(Cl)CF)cc1 + Cl (hydrogen chloride): -27.7
CCC=NCS + ClCl (chlorine) → CCC=NC(S)Cl + Cl (hydrogen chloride): -29.2
NC1=CCCC1c1ccc(C(F)(F)F)cc1 + Br (hydrogen bromide) → NC1(Br)CCCC1c1ccc(C(F)(F)F)cc1: -15.1
CS(=O)(=O)CCC(Cl)c1ccc(F)cc1 + C (methane) → CS(=O)(=O)CCCCl + Cc1ccc(F)cc1: 5.0
CCc1ccc(Cc2ccccc2)cn1 + C (methane) → CC (ethane) + Cc1ccc(Cc2ccccc2)cn1: 2.7
C1CCCC2CCNCCCC2CC1 + ClCl (chlorine) → ClC1CCCC2CCNCCCC2CC1 + Cl (hydrogen chloride): -31.6
C=CCC(C=C)CC(C=C)Oc1ccccc1 + Cl (hydrogen chloride) → C=CC(CC(C)Cl)CC(C=C)Oc1ccccc1: -16.1
CCc1cnc(F)s1 + C (methane) → CC (ethane) + Cc1cnc(F)s1: 2.7
S=CC1CO1 + ClCl (chlorine) → S=CC1(Cl)CO1 + Cl (hydrogen chloride): -27.4
ClC1CCCC(Cl)C1 → ClC1CC=CCC1 + Cl (hydrogen chloride): 15.8
C#Cc1cocc1S(C)(=O)=O + O[N+](=O)[O-] (nitric acid) → C#Cc1c(S(C)(=O)=O)coc1[N+](=O)[O-] + O (water): -20.6